## Electron affinities of radicals (calculated, isolated molecules, 298.15 K, ±0.5 kcal/mol)

radical: anion, electron affinity (kcal/mol)
- CCc1cccc2c1[N]C(C(C)(C)C)=C2: CCc1cccc2cc(C(C)(C)C)[n-]c12, 57.3
- O=C1[CH]C(c2ccccc2)CCN1F: O=C1[CH-]C(c2ccccc2)CCN1F, 48.2
- CSC1C[C](C(N)=O)CO1: CSC1C[C-](C(N)=O)CO1, 38.0
- CSC1CC(C([NH])=O)CO1: CSC1CC(C([NH-])=O)CO1, 73.2
- COC(=O)[C](O)C(=O)OCC(F)(F)F: COC(=O)[C-](O)C(=O)OCC(F)(F)F, 55.9
- COC(=O)C([O])C(=O)OCC(F)(F)F: COC(=O)C([O-])C(=O)OCC(F)(F)F, 69.6
- CCCOC(=O)[C](N)C(N)=O: CCCOC(=O)[C-](N)C(N)=O, 38.8
- CCCOC(=O)C([NH])C(N)=O: CCCOC(=O)C([NH-])C(N)=O, 41.7
- CCCOC(=O)C(N)C([NH])=O: CCCOC(=O)C(N)C([NH-])=O, 78.2
- CCCOC(=O)[C](N)NC(C)=O: CCCOC(=O)[C-](N)NC(C)=O, 27.4
- CCCOC(=O)C([NH])NC(C)=O: CCCOC(=O)C([NH-])NC(C)=O, 42.3
- CCCOC(=O)C(N)[N]C(C)=O: CCCOC(=O)C(N)[N-]C(C)=O, 71.6
- [CH2]C(=O)NC(N)C(=O)OCCC: [CH2-]C(=O)NC(N)C(=O)OCCC, 40.3